Calculated electron affinities of radicals (isolated molecules, 298.15 K, from a machine-learned potential, ±0.5 kcal/mol):

| radical | anion | electron affinity (kcal/mol) |
| --- | --- | --- |
| [NH]C1C=CCCC1O | [NH-]C1C=CCCC1O | 34.0 |
| NC1C=CCCC1[O] | NC1C=CCCC1[O-] | 50.8 |